Bond lengths and angles (computed, gas phase, atoms numbered as in the SMILES, hydrogens last)

C=CCC(=O)C(=O)c1ccco1:

{"bond": "C1=C2", "length_angstrom": 1.332}
{"bond": "C2-C3", "length_angstrom": 1.504}
{"bond": "C3-C4", "length_angstrom": 1.510}
{"bond": "C4=O5", "length_angstrom": 1.209}
{"bond": "C4-C6", "length_angstrom": 1.538}
{"bond": "C6=O7", "length_angstrom": 1.216}
{"bond": "C6-C8", "length_angstrom": 1.456}
{"bond": "C8:C9", "length_angstrom": 1.369}
{"bond": "C9:C10", "length_angstrom": 1.421}
{"bond": "C10:C11", "length_angstrom": 1.360}
{"bond": "C11:O12", "length_angstrom": 1.347}
{"bond": "O12:C8", "length_angstrom": 1.364}

{"angle": "C1-C2-C3", "value_degrees": 123.1}
{"angle": "C2-C3-C4", "value_degrees": 110.9}
{"angle": "C3-C4-O5", "value_degrees": 123.4}
{"angle": "C3-C4-C6", "value_degrees": 115.3}
{"angle": "O5-C4-C6", "value_degrees": 121.3}
{"angle": "C4-C6-O7", "value_degrees": 118.7}
{"angle": "C4-C6-C8", "value_degrees": 118.4}
{"angle": "O7-C6-C8", "value_degrees": 122.9}
{"angle": "C6-C8-C9", "value_degrees": 134.2}
{"angle": "C6-C8-O12", "value_degrees": 115.8}
{"angle": "C9-C8-O12", "value_degrees": 110.0}
{"angle": "C8-C9-C10", "value_degrees": 106.2}
{"angle": "C9-C10-C11", "value_degrees": 105.8}
{"angle": "C10-C11-O12", "value_degrees": 111.2}

Cl[C@H]1CNCN[C@@H]2CN[C@]12NCc1ccccc1:

{"bond": "Cl1-C2", "length_angstrom": 1.811}
{"bond": "C2-C3", "length_angstrom": 1.533}
{"bond": "C3-N4", "length_angstrom": 1.451}
{"bond": "N4-C5", "length_angstrom": 1.445}
{"bond": "C5-N6", "length_angstrom": 1.467}
{"bond": "N6-C7", "length_angstrom": 1.448}
{"bond": "C7-C8", "length_angstrom": 1.536}
{"bond": "C8-N9", "length_angstrom": 1.479}
{"bond": "N9-C10", "length_angstrom": 1.485}
{"bond": "C10-N11", "length_angstrom": 1.441}
{"bond": "N11-C12", "length_angstrom": 1.461}
{"bond": "C12-C13", "length_angstrom": 1.511}
{"bond": "C13:C14", "length_angstrom": 1.393}
{"bond": "C14:C15", "length_angstrom": 1.392}
{"bond": "C15:C16", "length_angstrom": 1.390}
{"bond": "C16:C17", "length_angstrom": 1.392}
{"bond": "C17:C18", "length_angstrom": 1.390}
{"bond": "C10-C2", "length_angstrom": 1.530}
{"bond": "C18:C13", "length_angstrom": 1.394}
{"bond": "C10-C7", "length_angstrom": 1.555}

{"angle": "Cl1-C2-C3", "value_degrees": 108.0}
{"angle": "Cl1-C2-C10", "value_degrees": 107.9}
{"angle": "C3-C2-C10", "value_degrees": 115.6}
{"angle": "C2-C3-N4", "value_degrees": 115.2}
{"angle": "C3-N4-C5", "value_degrees": 115.7}
{"angle": "N4-C5-N6", "value_degrees": 113.2}
{"angle": "C5-N6-C7", "value_degrees": 114.8}
{"angle": "N6-C7-C8", "value_degrees": 117.1}
{"angle": "N6-C7-C10", "value_degrees": 117.5}
{"angle": "C8-C7-C10", "value_degrees": 86.5}
{"angle": "C7-C8-N9", "value_degrees": 88.8}
{"angle": "C8-N9-C10", "value_degrees": 91.2}
{"angle": "N9-C10-N11", "value_degrees": 116.6}
{"angle": "N9-C10-C2", "value_degrees": 112.9}

C=C[C@H](CC#N)O/C=C\OC:

{"bond": "C1=C2", "length_angstrom": 1.330}
{"bond": "C2-C3", "length_angstrom": 1.497}
{"bond": "C3-C4", "length_angstrom": 1.538}
{"bond": "C4-C5", "length_angstrom": 1.460}
{"bond": "C5#N6", "length_angstrom": 1.156}
{"bond": "C3-O7", "length_angstrom": 1.418}
{"bond": "O7-C8", "length_angstrom": 1.360}
{"bond": "C8=C9", "length_angstrom": 1.338}
{"bond": "C9-O10", "length_angstrom": 1.367}
{"bond": "O10-C11", "length_angstrom": 1.419}

{"angle": "C1-C2-C3", "value_degrees": 124.8}
{"angle": "C2-C3-C4", "value_degrees": 111.1}
{"angle": "C2-C3-O7", "value_degrees": 108.7}
{"angle": "C4-C3-O7", "value_degrees": 108.8}
{"angle": "C3-C4-C5", "value_degrees": 111.0}
{"angle": "C4-C5-N6", "value_degrees": 178.0}
{"angle": "C3-O7-C8", "value_degrees": 118.7}
{"angle": "O7-C8-C9", "value_degrees": 131.9}
{"angle": "C8-C9-O10", "value_degrees": 126.0}
{"angle": "C9-O10-C11", "value_degrees": 113.3}

C#CCC(=O)CCC(=O)[SiH3]:

{"bond": "C1#C2", "length_angstrom": 1.205}
{"bond": "C2-C3", "length_angstrom": 1.459}
{"bond": "C3-C4", "length_angstrom": 1.521}
{"bond": "C4=O5", "length_angstrom": 1.208}
{"bond": "C4-C6", "length_angstrom": 1.513}
{"bond": "C6-C7", "length_angstrom": 1.515}
{"bond": "C7-C8", "length_angstrom": 1.513}
{"bond": "C8=O9", "length_angstrom": 1.219}
{"bond": "C8-Si10", "length_angstrom": 1.921}

{"angle": "C1-C2-C3", "value_degrees": 178.4}
{"angle": "C2-C3-C4", "value_degrees": 113.2}
{"angle": "C3-C4-O5", "value_degrees": 120.7}
{"angle": "C3-C4-C6", "value_degrees": 117.3}
{"angle": "O5-C4-C6", "value_degrees": 122.0}
{"angle": "C4-C6-C7", "value_degrees": 111.0}
{"angle": "C6-C7-C8", "value_degrees": 111.6}
{"angle": "C7-C8-O9", "value_degrees": 120.9}
{"angle": "C7-C8-Si10", "value_degrees": 121.2}
{"angle": "O9-C8-Si10", "value_degrees": 117.8}

C=Cc1ncn(P(C)C)c1C(F)F:

{"bond": "C1=C2", "length_angstrom": 1.336}
{"bond": "C2-C3", "length_angstrom": 1.457}
{"bond": "C3:N4", "length_angstrom": 1.378}
{"bond": "N4:C5", "length_angstrom": 1.304}
{"bond": "C5:N6", "length_angstrom": 1.371}
{"bond": "N6-P7", "length_angstrom": 1.755}
{"bond": "P7-C8", "length_angstrom": 1.826}
{"bond": "P7-C9", "length_angstrom": 1.822}
{"bond": "N6:C10", "length_angstrom": 1.395}
{"bond": "C10-C11", "length_angstrom": 1.474}
{"bond": "C11-F12", "length_angstrom": 1.367}
{"bond": "C11-F13", "length_angstrom": 1.366}
{"bond": "C10:C3", "length_angstrom": 1.377}

{"angle": "C1-C2-C3", "value_degrees": 122.9}
{"angle": "C2-C3-N4", "value_degrees": 121.4}
{"angle": "C2-C3-C10", "value_degrees": 128.5}
{"angle": "N4-C3-C10", "value_degrees": 110.0}
{"angle": "C3-N4-C5", "value_degrees": 104.9}
{"angle": "N4-C5-N6", "value_degrees": 114.2}
{"angle": "C5-N6-P7", "value_degrees": 117.5}
{"angle": "C5-N6-C10", "value_degrees": 104.4}
{"angle": "P7-N6-C10", "value_degrees": 137.6}
{"angle": "N6-P7-C8", "value_degrees": 102.0}
{"angle": "N6-P7-C9", "value_degrees": 103.3}
{"angle": "C8-P7-C9", "value_degrees": 100.6}
{"angle": "N6-C10-C11", "value_degrees": 126.9}
{"angle": "N6-C10-C3", "value_degrees": 106.6}

O=C(O)N1CC[C@H]2CC[C@H]2[C@@H]1CN[C@H]1CCCCC[C@@H]2CNC[C@H]21:

{"bond": "O1=C2", "length_angstrom": 1.215}
{"bond": "C2-O3", "length_angstrom": 1.363}
{"bond": "C2-N4", "length_angstrom": 1.352}
{"bond": "N4-C5", "length_angstrom": 1.458}
{"bond": "C5-C6", "length_angstrom": 1.518}
{"bond": "C6-C7", "length_angstrom": 1.528}
{"bond": "C7-C8", "length_angstrom": 1.547}
{"bond": "C8-C9", "length_angstrom": 1.547}
{"bond": "C9-C10", "length_angstrom": 1.542}
{"bond": "C10-C11", "length_angstrom": 1.518}
{"bond": "C11-C12", "length_angstrom": 1.537}
{"bond": "C12-N13", "length_angstrom": 1.448}
{"bond": "N13-C14", "length_angstrom": 1.461}
{"bond": "C14-C15", "length_angstrom": 1.539}
{"bond": "C15-C16", "length_angstrom": 1.537}
{"bond": "C16-C17", "length_angstrom": 1.532}
{"bond": "C17-C18", "length_angstrom": 1.525}
{"bond": "C18-C19", "length_angstrom": 1.527}
{"bond": "C19-C20", "length_angstrom": 1.531}
{"bond": "C20-C21", "length_angstrom": 1.541}
{"bond": "C21-N22", "length_angstrom": 1.455}
{"bond": "N22-C23", "length_angstrom": 1.461}
{"bond": "C23-C24", "length_angstrom": 1.553}
{"bond": "C11-N4", "length_angstrom": 1.460}
{"bond": "C24-C14", "length_angstrom": 1.534}
{"bond": "C10-C7", "length_angstrom": 1.553}
{"bond": "C24-C20", "length_angstrom": 1.545}

{"angle": "O1-C2-O3", "value_degrees": 121.0}
{"angle": "O1-C2-N4", "value_degrees": 126.2}
{"angle": "O3-C2-N4", "value_degrees": 112.8}
{"angle": "C2-N4-C5", "value_degrees": 117.4}
{"angle": "C2-N4-C11", "value_degrees": 121.3}
{"angle": "C5-N4-C11", "value_degrees": 115.8}
{"angle": "N4-C5-C6", "value_degrees": 109.0}
{"angle": "C5-C6-C7", "value_degrees": 112.0}
{"angle": "C6-C7-C8", "value_degrees": 112.2}
{"angle": "C6-C7-C10", "value_degrees": 112.2}
{"angle": "C8-C7-C10", "value_degrees": 87.3}
{"angle": "C7-C8-C9", "value_degrees": 88.2}
{"angle": "C8-C9-C10", "value_degrees": 87.7}
{"angle": "C9-C10-C11", "value_degrees": 121.5}